Enthalpies of homolysis, calculated (isolated molecules, 298.15 K, ±1.8 kJ/mol)

Sc1nnns1:

bond,radicals formed,enthalpy of homolysis (kJ/mol)
C-S,[SH] (sulfanyl radical) + [c]1nnns1,380.3
S-H,[S]c1nnns1 + [H] (hydrogen atom),360.8

O=C=C(CCl)C1CC1:

bond,radicals formed,enthalpy of homolysis (kJ/mol)
C-H,O=C=C(CCl)C1[CH]C1 + [H] (hydrogen atom),456.6
C-C,O=C=[C]CCl + [CH]1CC1,425.7
C-H,O=C=C(CCl)[C]1CC1 + [H] (hydrogen atom),416.5
C-H,O=C=C([CH]Cl)C1CC1 + [H] (hydrogen atom),378.3
C-C,O=C=[C]C1CC1 + [CH2]Cl,354.3
C-Cl,[CH2]C(=C=O)C1CC1 + [Cl] (chlorine atom),307.7